Calculated tautomeric equilibria (gas phase, 298.15 K, ±0.02 eV)

tautomer A: tautomer B | ΔH (A to B) (eV) | ΔG (A to B) (eV) | B at equilibrium (%)
- NC(=O)c1cc(C2CC2)c(-c2ccccc2)o1: N=C(O)c1cc(C2CC2)c(-c2ccccc2)o1 | 0.504 | 0.533 | <1
- NC(=O)c1cc(F)c(C(N)=O)o1: N=C(O)c1cc(F)c(C(N)=O)o1 | 0.545 | 0.562 | <1
- NC(=O)c1cc(F)c(C(N)=O)o1: N=C(O)c1oc(C(N)=O)cc1F | 0.543 | 0.570 | <1
- NC(=O)c1cc(F)c(C(N)=O)o1: N=C(O)c1cc(F)c(C(=N)O)o1 | 1.058 | 1.105 | <1